Computed electron affinities of radicals (gas phase, 298.15 K, from a machine-learned potential, ±0.02 eV)

radical	anion	electron affinity (eV)
[C]#CC(N)C(=O)OC	[C-]#CC(N)C(=O)OC	3.300
C#C[C](N)C(=O)OC	C#C[C-](N)C(=O)OC	1.377
C#CC([NH])C(=O)OC	C#CC([NH-])C(=O)OC	1.514
[C]#CC(N)C(=O)OCN	[C-]#CC(N)C(=O)OCN	3.310
C#C[C](N)C(=O)OCN	C#C[C-](N)C(=O)OCN	1.436
C#CC([NH])C(=O)OCN	C#CC([NH-])C(=O)OCN	1.791
[C]#CCOC(=O)C(N)F	[C-]#CCOC(=O)C(N)F	3.461
C#CCOC(=O)[C](N)F	C#CCOC(=O)[C-](N)F	1.336
[C]#CCOC(=O)C(N)O	[C-]#CCOC(=O)C(N)O	3.494
C#CCOC(=O)[C](N)O	C#CCOC(=O)[C-](N)O	1.002
C#CCOC(=O)C([NH])O	C#CCOC(=O)C([NH-])O	1.899
C#CCOC(=O)C(N)[O]	C#CCOC(=O)C(N)[O-]	2.711
[C]#CCOC(=O)C(N)S	[C-]#CCOC(=O)C(N)S	3.555
C#CCOC(=O)[C](N)S	C#CCOC(=O)[C-](N)S	1.416
C#CCOC(=O)C(N)[S]	C#CCOC(=O)C(N)[S-]	2.678
C=C[C](N)C(=O)OC	C=C[C-](N)C(=O)OC	1.255
C=CC([NH])C(=O)OC	C=CC([NH-])C(=O)OC	1.342